Relaxed molecules: computed positions (nm); atoms in no particular order

C1: at (-0.0327, 0.2409, -0.1725)
S2: at (-0.0130, 0.0624, -0.1596)
H3: at (-0.1717, -0.2230, 0.1553)
H4: at (0.0609, -0.2418, 0.1601)
O5: at (-0.1917, -0.0361, 0.0840)
H6: at (0.0557, 0.1159, 0.0633)
H7: at (-0.1007, 0.2603, -0.2550)
C8: at (0.1239, -0.0870, 0.0281)
H9: at (-0.1236, -0.2062, -0.0133)
H10: at (0.0630, 0.2882, -0.1934)
H11: at (0.1926, 0.1037, -0.0482)
H12: at (0.2235, -0.0903, 0.0728)
C13: at (-0.1195, -0.1582, 0.0851)
H14: at (-0.1697, 0.0085, 0.0012)
H15: at (0.0257, -0.0806, 0.2200)
H16: at (0.1281, -0.1524, -0.0595)
H17: at (-0.0749, 0.2816, -0.0810)
C18: at (0.0991, 0.0569, -0.0175)
C19: at (0.0250, -0.1429, 0.1301)

SMILES: CSCCCCO

H1: at (0.0427, 0.0236, 0.2587)
H2: at (0.0360, -0.3424, -0.0230)
H3: at (0.1530, 0.3062, -0.1544)
H4: at (-0.1581, 0.1789, 0.3308)
H5: at (0.3054, 0.2202, -0.1582)
C6: at (-0.0718, -0.0299, 0.0843)
S7: at (-0.2260, 0.0102, 0.0202)
C8: at (-0.2596, 0.1150, 0.1514)
C9: at (-0.0181, -0.2724, 0.0394)
C10: at (0.1999, 0.2126, -0.1851)
C11: at (0.1916, 0.2044, -0.3310)
C12: at (-0.1570, 0.1186, 0.2413)
H13: at (0.1201, -0.1111, 0.0495)
C14: at (-0.0487, 0.0352, 0.2023)
C15: at (0.0744, -0.0030, -0.1796)
H16: at (-0.1605, -0.2465, 0.1926)
H17: at (-0.3526, 0.1690, 0.1546)
C18: at (0.1356, 0.0962, -0.1145)
C19: at (-0.1055, -0.3152, 0.1299)
C20: at (0.0174, -0.1283, 0.0151)
H21: at (-0.1238, -0.4209, 0.1429)
H22: at (0.0675, -0.0048, -0.2875)
O23: at (0.0141, -0.1123, -0.1268)
H24: at (0.1393, 0.0998, -0.0068)
N25: at (0.1842, 0.1963, -0.4460)

SMILES: C=C[C@@H](O/C=C/CC#N)c1cccs1